## Bond lengths and angles (calculated, gas phase, atoms numbered as in the SMILES, hydrogens last)

### C[C@@H](CN)[C@H]1CO1

{"bond": "C1-C2", "length_angstrom": 1.525}
{"bond": "C2-C3", "length_angstrom": 1.531}
{"bond": "C3-N4", "length_angstrom": 1.457}
{"bond": "C2-C5", "length_angstrom": 1.503}
{"bond": "C5-C6", "length_angstrom": 1.460}
{"bond": "C6-O7", "length_angstrom": 1.431}
{"bond": "O7-C5", "length_angstrom": 1.434}
{"bond": "C1-H8", "length_angstrom": 1.089}
{"bond": "C1-H9", "length_angstrom": 1.091}
{"bond": "C1-H10", "length_angstrom": 1.089}
{"bond": "C2-H11", "length_angstrom": 1.094}
{"bond": "C3-H12", "length_angstrom": 1.094}
{"bond": "C3-H13", "length_angstrom": 1.091}
{"bond": "N4-H14", "length_angstrom": 1.012}
{"bond": "N4-H15", "length_angstrom": 1.012}
{"bond": "C5-H16", "length_angstrom": 1.088}
{"bond": "C6-H17", "length_angstrom": 1.082}
{"bond": "C6-H18", "length_angstrom": 1.083}

{"angle": "C1-C2-C3", "value_degrees": 110.6}
{"angle": "C1-C2-C5", "value_degrees": 109.3}
{"angle": "C3-C2-C5", "value_degrees": 110.9}
{"angle": "C2-C3-N4", "value_degrees": 116.5}
{"angle": "C2-C5-C6", "value_degrees": 122.2}
{"angle": "C2-C5-O7", "value_degrees": 117.5}
{"angle": "C6-C5-O7", "value_degrees": 59.3}
{"angle": "C5-C6-O7", "value_degrees": 59.4}
{"angle": "C6-O7-C5", "value_degrees": 61.3}

### C[C@@H](CN)CC(=O)O

{"bond": "C1-C2", "length_angstrom": 1.523}
{"bond": "C2-C3", "length_angstrom": 1.524}
{"bond": "C3-N4", "length_angstrom": 1.460}
{"bond": "C2-C5", "length_angstrom": 1.524}
{"bond": "C5-C6", "length_angstrom": 1.503}
{"bond": "C6=O7", "length_angstrom": 1.205}
{"bond": "C6-O8", "length_angstrom": 1.347}
{"bond": "C1-H9", "length_angstrom": 1.092}
{"bond": "C1-H10", "length_angstrom": 1.089}
{"bond": "C1-H11", "length_angstrom": 1.090}
{"bond": "C2-H12", "length_angstrom": 1.093}
{"bond": "C3-H13", "length_angstrom": 1.093}
{"bond": "C3-H14", "length_angstrom": 1.097}
{"bond": "N4-H15", "length_angstrom": 1.012}
{"bond": "N4-H16", "length_angstrom": 1.010}
{"bond": "C5-H17", "length_angstrom": 1.090}
{"bond": "C5-H18", "length_angstrom": 1.094}
{"bond": "O8-H19", "length_angstrom": 0.965}

{"angle": "C1-C2-C3", "value_degrees": 109.8}
{"angle": "C1-C2-C5", "value_degrees": 110.8}
{"angle": "C3-C2-C5", "value_degrees": 111.0}
{"angle": "C2-C3-N4", "value_degrees": 111.4}
{"angle": "C2-C5-C6", "value_degrees": 113.4}
{"angle": "C5-C6-O7", "value_degrees": 125.7}
{"angle": "C5-C6-O8", "value_degrees": 111.9}
{"angle": "O7-C6-O8", "value_degrees": 122.2}